**Calculated bond strengths (isolated molecules, 298.15 K, ±2 kJ/mol)**

FC(F)(F)C1CCN=N1:

bond: radicals formed, bond dissociation enthalpy (kJ/mol)
C-F: [F] + F[C](F)C1CCN=N1, 527.8
C-H: FC(F)(F)C1[CH]CN=N1 + [H], 415.3
C-H: FC(F)(F)[C]1CCN=N1 + [H], 371.6
C-H: FC(F)(F)C1C[CH]N=N1 + [H], 360.5
C-C: F[C](F)F + [CH]1CCN=N1, 350.1

CC(=O)COC(=O)C(O)CN:

O-H: CC(=O)COC(=O)C([O])CN + [H], 452.3
N-H: CC(=O)COC(=O)C(O)C[NH] + [H], 432.3
C-O: CC(=O)C[O] + NCC(O)[C]=O, 425.9
C-H: [CH2]C(=O)COC(=O)C(O)CN + [H], 402.1
C-H: CC(=O)COC(=O)C(O)[CH]N + [H], 394.3
C-H: CC(=O)[CH]OC(=O)C(O)CN + [H], 393.7
C-O: CC(=O)COC(=O)[CH]CN + [OH], 391.3
C-C: CC(=O)CO[C]=O + NC[CH]O, 382.3
C-N: [CH2]C(O)C(=O)OCC(C)=O + [NH2], 375.9
C-C: [CH3] + NCC(O)C(=O)OC[C]=O, 366.3
C-H: CC(=O)COC(=O)[C](O)CN + [H], 356.0
C-O: [CH2]C(C)=O + NCC(O)C([O])=O, 350.8
C-C: C[C]=O + [CH2]OC(=O)C(O)CN, 348.8
C-C: CC(=O)COC(=O)[CH]O + [CH2]N, 300.4

Sn1ccnn1:

C-H: Sn1[c]cnn1 + [H], 509.3
C-H: Sn1c[c]nn1 + [H], 500.0
S-H: [S]n1ccnn1 + [H], 328.9
N-S: [SH] + C1=CN=N[N]1, 288.8

CC(=O)c1ccc2cc(CO)oc2c1:

C-H: CC(=O)c1ccc2[c]c(CO)oc2c1 + [H], 503.9
C-H: CC(=O)c1[c]c2oc(CO)cc2cc1 + [H], 477.9
C-H: CC(=O)c1c[c]c2cc(CO)oc2c1 + [H], 475.4
C-H: CC(=O)c1[c]cc2cc(CO)oc2c1 + [H], 470.2
C-C: CC(=O)c1ccc2c[c]oc2c1 + [CH2]O, 451.9
O-H: CC(=O)c1ccc2cc(C[O])oc2c1 + [H], 443.5
C-C: C[C]=O + OCc1cc2cc[c]cc2o1, 412.8
C-H: [CH2]C(=O)c1ccc2cc(CO)oc2c1 + [H], 404.8
C-C: [CH3] + O=[C]c1ccc2cc(CO)oc2c1, 355.3
C-H: CC(=O)c1ccc2cc([CH]O)oc2c1 + [H], 332.2
C-O: [CH2]c1cc2ccc(C(C)=O)cc2o1 + [OH], 321.5